# Isomers (computed, gas phase, 298.15 K, machine-learned potential, ±0.013 eV)

## C12H14N6O2S

isomer: relative enthalpy (eV)
- CC(=O)[C@@H]1C[C@H](OCc2nccnn2)Cc2nnsc2N1: 0.026
- CC(=O)[C@@H]1C[C@@H](OCc2nccnn2)Cc2nnsc2N1: 0.000

## C13H20N2OS

- O[C@@H](c1nccs1)[C@@H]1CN[C@H]2CCCC[C@H]2C1: 0.358
- O[C@@H](c1nccs1)[C@@H]1CN[C@@H]2CCCC[C@H]2C1: 0.049
- O[C@@H](c1nccs1)[C@@H]1CN[C@H]2CCCC[C@@H]2C1: 0.038
- O[C@@H](c1nccs1)[C@H]1CN[C@@H]2CCCC[C@H]2C1: 0.000